Deprotonation enthalpies (calculated, isolated molecules, 298.15 K, ±0.6 kcal/mol)

CC(=O)Nc1cccnc1C=[N+]=[N-]

ion formed: atom; deprotonation enthalpy (kcal/mol)
- CC(=O)[N-]c1cccnc1C=[N+]=[N-]: N; 337.0
- [CH2-]C(=O)Nc1cccnc1C=[N+]=[N-]: C; 361.2

OCCC(c1ccccc1)C(F)F

- [O-]CCC(c1ccccc1)C(F)F: O; 364.3